Bonds broken and formed (computed, isolated molecules, 298.15 K, bond dissociation enthalpies in kcal/mol, machine-learned potential, ±0.6 kcal/mol)

COc1ccc(NC(=O)NC2CO2)cc1 + OO → COc1ccc(NO)cc1 + O=C(O)NC1CO1; broken N-C in COc1ccc(NC(=O)NC2CO2)cc1 80.2, O-O in OO 50.1; formed N-O in COc1ccc(NO)cc1 47.3, C-O in O=C(O)NC1CO1 110.1; ΔH 130.3 - 157.4 = -27.1 kcal/mol